Isomers of C10H8N2O3 (computed, isolated molecules, 298.15 K, ±0.011 eV)

isomer	relative enthalpy (eV)
N#CCC(=O)O/N=C\Oc1ccccc1	0.053
N#CCC(=O)O/N=C/Oc1ccccc1	0.000